# Geometry (calculated, isolated molecules, Å, at the energy minimum)

28
C11H14FNO
H 1.226 -1.195 3.296
H -1.528 1.424 -3.318
H 3.301 -1.770 -0.263
N 2.188 -1.638 1.499
F -3.855 3.758 -0.284
C -1.697 0.876 0.018
C 0.224 -1.311 -1.025
H 2.572 -0.172 -0.003
C 1.840 -0.695 2.549
C -2.554 1.912 0.366
C -1.308 0.681 -1.316
H 1.291 0.175 2.169
C -3.025 2.756 -0.623
H -1.330 0.210 0.782
H 3.962 -0.690 0.967
H 2.752 -0.346 3.030
C -2.669 2.599 -1.949
C -1.812 1.560 -2.283
O 0.098 -1.442 0.316
H -3.059 3.275 -2.696
C 3.043 -1.029 0.494
C -0.409 -0.384 -1.755
H -2.861 2.067 1.390
H 0.871 -2.038 -1.506
H 0.508 -2.783 1.766
H 1.389 -3.054 0.236
H -0.219 -0.437 -2.819
C 1.060 -2.307 0.960

Structure: CN(C)CO/C=C\c1ccc(F)cc1

30
C11H14N2O3
C 1.477 1.941 -2.521
H -1.802 -1.898 3.200
O 2.769 5.239 -2.288
C 0.259 -1.188 0.275
H -2.318 -0.600 1.058
H -0.233 -1.267 -0.690
H 2.644 4.107 -0.185
H -0.775 -4.045 1.200
H -3.417 -2.623 3.083
C 1.064 -0.166 0.591
C -1.071 -3.085 0.787
H -3.909 -1.377 1.076
H 1.479 -0.133 1.590
C 1.996 3.096 -1.952
H 1.326 1.895 -3.588
C 1.184 0.866 -1.701
H 2.101 2.178 1.283
O 2.116 4.108 -4.016
O 0.017 -2.196 1.137
C -2.877 -1.492 0.749
C 1.387 0.933 -0.314
H -2.868 -1.550 -0.339
N 2.318 4.232 -2.816
C -2.382 -2.718 2.761
C 2.232 3.196 -0.590
H 0.813 -0.044 -2.150
H -1.989 -3.661 3.137
C 1.926 2.112 0.218
N -2.336 -2.719 1.308
H -1.128 -3.143 -0.302

Structure: CN(C)CO/C=C/c1ccc([N+](=O)[O-])cc1

19
C6H8O5
C 0.973 2.441 0.165
H -1.437 3.365 2.015
H 1.439 1.815 0.928
H 0.145 0.042 0.762
H -1.471 -3.785 -0.595
H 1.506 3.388 0.128
H 0.188 -4.228 -0.165
O -0.514 3.152 1.829
C 0.318 -0.252 -0.261
O 0.179 -2.140 -1.718
O -0.409 -2.335 0.443
O -1.418 2.627 -0.163
O 1.075 1.870 -1.113
C 0.744 0.572 -1.225
C -0.464 2.729 0.551
H -1.058 -4.120 1.110
C 0.038 -1.647 -0.625
C -0.705 -3.708 0.172
H 0.870 0.215 -2.237

Structure: COC(=O)/C=C/OCC(=O)O

19
C6H8O5
H 2.804 2.273 -0.641
C 0.309 -0.743 -1.271
H 4.094 1.348 -1.461
O 2.343 0.364 -1.318
O 1.006 0.790 0.427
O -3.739 0.673 1.543
H -0.753 0.875 1.018
H 3.616 0.950 0.214
O -0.873 -1.239 0.701
C -2.598 0.378 1.310
H 0.466 -0.953 -2.317
O -1.627 1.275 1.205
C 1.224 0.197 -0.609
H -1.428 -1.951 -1.158
C -2.209 -1.087 1.151
H -2.919 -1.560 0.473
C -0.710 -1.328 -0.634
H -2.279 -1.562 2.126
C 3.273 1.300 -0.756

Structure: COC(=O)/C=C\OCC(=O)O

18
C6H8O4
H -1.513 0.934 -2.238
H -0.824 1.992 -0.120
O 0.406 0.375 -2.512
H -0.354 3.090 -1.434
C 1.303 0.010 0.661
O -1.073 -0.238 0.270
C -0.445 1.045 -1.989
H 2.077 -0.558 1.155
C -1.100 -2.598 1.344
C 1.750 1.158 0.114
O 1.197 2.159 -0.576
H -1.497 -2.783 0.349
O 0.116 -1.851 1.265
H -1.840 -2.057 1.928
C -0.007 -0.645 0.681
C -0.160 2.121 -0.971
H 2.801 1.377 0.245
H -0.835 -3.530 1.830

Structure: COC(=O)/C=C\OCC=O

21
C6H11NO3
H -2.408 1.458 -2.600
H -2.467 3.170 -0.232
O -0.346 0.876 -1.287
C 0.446 -0.117 -0.872
H 0.091 -0.158 1.238
O 2.214 -2.219 -0.240
O 1.582 -2.008 1.907
H -1.761 0.832 0.214
H 2.387 -3.244 3.276
C 2.482 -3.076 2.210
H 2.211 -3.970 1.655
H 3.501 -2.796 1.954
C 1.547 -1.667 0.603
N -2.896 1.958 -1.868
H -3.476 2.650 -2.322
C 0.609 -0.561 0.383
H -0.428 1.999 0.442
H -1.246 3.289 -1.501
C -1.927 2.601 -0.989
H 0.993 -0.570 -1.686
C -1.109 1.551 -0.285

Structure: COC(=O)/C=C/OCCN